Deprotonation enthalpies of CCCC=NCCO, calculated (gas phase, 298.15 K, from a machine-learned potential, ±0.02 eV)

{"ion_formed": "CCCC=NCC[O-]", "atom": "O", "deprotonation_enthalpy_ev": 16.083}